Enthalpies of isomers of C6H8ClF2NO2, calculated (gas phase, 298.15 K, machine-learned potential, ±0.9 kJ/mol)

isomer: enthalpy above the lowest of these (kJ/mol)
O=C[C@H]1N[C@H](Cl)OC[C@@H]1C(F)F: 0.0
O=C[C@H]1N[C@@H](Cl)OC[C@H]1C(F)F: 3.1
O=C[C@H]1N[C@H](Cl)OC[C@H]1C(F)F: 5.1
O=C[C@H]1N[C@@H](Cl)OC[C@@H]1C(F)F: 11.5